**Bond dissociation enthalpy by substituent (calculated, isolated molecules, 298.15 K, ±0.5 kcal/mol)**

substituent	molecule	product	bond dissociation enthalpy (kcal/mol)
fluoro	NC(=O)CC(=O)F	[CH2]C(N)=O + O=[C]F	92.3
carbamoyl	NC(=O)CC(=O)C(N)=O	[CH2]C(N)=O + NC(=O)[C]=O	86.2
chloromethyl	NC(=O)CC(=O)CCl	[CH2]C(N)=O + O=[C]CCl	80.1
chloro	NC(=O)CC(=O)Cl	[CH2]C(N)=O + O=[C]Cl	82.2
acetoxy	CC(=O)OC(=O)CC(N)=O	CC(=O)O[C]=O + [CH2]C(N)=O	85.9

substituent	molecule	product	bond dissociation enthalpy (kcal/mol)
methoxycarbonyl	COC(=O)c1cccc(Cc2ccccc2)n1	COC(=O)c1c[c]cc(Cc2ccccc2)n1 + [H]	112.2
dimethylamino	CN(C)c1cccc(Cc2ccccc2)n1	CN(C)c1c[c]cc(Cc2ccccc2)n1 + [H]	111.6
methyl	Cc1cccc(Cc2ccccc2)n1	Cc1c[c]cc(Cc2ccccc2)n1 + [H]	111.3
bromo	Brc1cccc(Cc2ccccc2)n1	Brc1c[c]cc(Cc2ccccc2)n1 + [H]	112.3
methylthio	CSc1cccc(Cc2ccccc2)n1	CSc1c[c]cc(Cc2ccccc2)n1 + [H]	111.8

substituent	molecule	product	bond dissociation enthalpy (kcal/mol)
carboxy	NC(=O)c1cnccc1C(=O)O	NC(=O)c1[c]nccc1C(=O)O + [H]	104.6
cyclopropyl	NC(=O)c1cnccc1C1CC1	NC(=O)c1[c]nccc1C1CC1 + [H]	105.0
fluoro	NC(=O)c1cnccc1F	NC(=O)c1[c]nccc1F + [H]	109.3
phenyl	NC(=O)c1cnccc1-c1ccccc1	NC(=O)c1[c]nccc1-c1ccccc1 + [H]	107.2
methylsulfonyl	CS(=O)(=O)c1ccncc1C(N)=O	CS(=O)(=O)c1ccn[c]c1C(N)=O + [H]	108.0